Proton affinities (calculated, isolated molecules, 298.15 K, ±3 kJ/mol):

**C=CC(OC(=O)Cc1ccc(C)cc1)C(=C)C**

| ion formed | atom | proton affinity (kJ/mol) |
| --- | --- | --- |
| C=CC(OC(=[OH+])Cc1ccc(C)cc1)C(=C)C | O | 877.0 |
| C=CC([OH+]C(=O)Cc1ccc(C)cc1)C(=C)C | O | 812.2 |

**C=CC(OC(=O)Cc1ccc(C)cc1)C1CCC1**

| ion formed | atom | proton affinity (kJ/mol) |
| --- | --- | --- |
| C=CC(OC(=[OH+])Cc1ccc(C)cc1)C1CCC1 | O | 885.8 |
| C=CC([OH+]C(=O)Cc1ccc(C)cc1)C1CCC1 | O | 814.5 |